Computed electron affinities of radicals (gas phase, 298.15 K, ±2 kJ/mol):

| radical | anion | electron affinity (kJ/mol) |
| --- | --- | --- |
| CCC1COC(C[O])C1 | CCC1COC(C[O-])C1 | 192.4 |